## Conformers of C=CCC[C@@H](Br)P(C)C (computed, isolated molecules, atoms numbered as in the SMILES, hydrogens last, ±0.004 eV)

conformer: shape | ΔE (eV)
1: C1-C2-C3-C4 118°; C2-C3-C4-C5 -62°; C3-C4-C5-Br6 167°; C4-C5-P7-C8 -177° | 0.000
2: C1-C2-C3-C4 119°; C2-C3-C4-C5 176°; C3-C4-C5-Br6 65°; C4-C5-P7-C8 -174° | 0.001
3: C1-C2-C3-C4 10°; C2-C3-C4-C5 69°; C3-C4-C5-Br6 70°; C4-C5-P7-C8 -174° | 0.012
4: C1-C2-C3-C4 2°; C2-C3-C4-C5 178°; C3-C4-C5-Br6 65°; C4-C5-P7-C8 -72° | 0.012
5: C1-C2-C3-C4 -1°; C2-C3-C4-C5 -178°; C3-C4-C5-Br6 167°; C4-C5-P7-C8 -176° | 0.036